Computed bond strengths (gas phase, 298.15 K, some bonds left out, machine-learned potential, ±2 kJ/mol)

NCCC=CCC1CC1

bond: radicals formed | bond dissociation enthalpy (kJ/mol)
C-N: [NH2] + [CH2]CC=CCC1CC1 | 361.7
C-C: [CH2]N + [CH2]C=CCC1CC1 | 285.4
C-C: [CH2]CN + [CH]=CCC1CC1 | 425.8
C-C: [CH]=CCCN + [CH2]C1CC1 | 410.9
C-C: [CH2]C=CCCN + [CH]1CC1 | 351.4
N-H: [NH]CCC=CCC1CC1 + [H] | 419.9
C-H: N[CH]CC=CCC1CC1 + [H] | 383.9
C-H: NC[CH]C=CCC1CC1 + [H] | 362.3
C-H: NCC[C]=CCC1CC1 + [H] | 452.8
C-H: NCCC=[C]CC1CC1 + [H] | 453.5
C-H: NCCC=C[CH]C1CC1 + [H] | 353.0
C-H: NCCC=CC[C]1CC1 + [H] | 445.7
C-H: NCCC=CCC1[CH]C1 + [H] | 455.9

C=CC(Br)OC(C)=N

C-C: [CH]=C + CC(=N)O[CH]Br | 423.0
C-Br: C=C[CH]OC(C)=N + [Br] | 226.6
C-O: C=C[CH]Br + CC(=N)[O] | 272.6
C-O: C=CC([O])Br + C[C]=N | 404.3
C-C: C=CC(Br)O[C]=N + [CH3] | 404.8
C-H: [CH]=CC(Br)OC(C)=N + [H] | 468.5
C-H: C=[C]C(Br)OC(C)=N + [H] | 454.9
C-H: C=C[C](Br)OC(C)=N + [H] | 368.5
C-H: [CH2]C(=N)OC(Br)C=C + [H] | 401.9
N-H: C=CC(Br)OC(C)=[N] + [H] | 414.1

C=CCC=CCOC(C)=O

C-C: [CH]=C + [CH2]C=CCOC(C)=O | 360.8
C-C: [CH2]C=C + [CH]=CCOC(C)=O | 364.9
C-C: [CH]=CCC=C + [CH2]OC(C)=O | 421.8
C-O: [CH2]C=CCC=C + CC([O])=O | 310.6
C-O: C=CCC=CC[O] + C[C]=O | 420.8
C-C: C=CCC=CCO[C]=O + [CH3] | 395.3
C-H: [CH]=CCC=CCOC(C)=O + [H] | 467.3
C-H: C=[C]CC=CCOC(C)=O + [H] | 454.2
C-H: C=C[CH]C=CCOC(C)=O + [H] | 317.2
C-H: C=CC[C]=CCOC(C)=O + [H] | 456.3
C-H: C=CCC=[C]COC(C)=O + [H] | 463.1
C-H: C=CCC=C[CH]OC(C)=O + [H] | 352.7
C-H: [CH2]C(=O)OCC=CCC=C + [H] | 414.1

CSc1cccc(C(=O)COC(C)=O)c1

C-S: [CH3] + CC(=O)OCC(=O)c1cccc([S])c1 | 286.8
C-S: C[S] + CC(=O)OCC(=O)c1c[c]ccc1 | 364.2
C-C: CSc1c[c]ccc1 + CC(=O)OC[C]=O | 413.6
C-C: CSc1cccc([C]=O)c1 + [CH2]OC(C)=O | 343.6
C-O: [CH2]C(=O)c1cccc(SC)c1 + CC([O])=O | 340.7
C-O: CSc1cccc(C(=O)C[O])c1 + C[C]=O | 420.6
C-C: CSc1cccc(C(=O)CO[C]=O)c1 + [CH3] | 401.9
C-H: [CH2]Sc1cccc(C(=O)COC(C)=O)c1 + [H] | 396.2
C-H: CSc1[c]ccc(C(=O)COC(C)=O)c1 + [H] | 472.8
C-H: CSc1c[c]cc(C(=O)COC(C)=O)c1 + [H] | 472.8
C-H: CSc1cc[c]c(C(=O)COC(C)=O)c1 + [H] | 470.1
C-H: CSc1cccc(C(=O)[CH]OC(C)=O)c1 + [H] | 381.2
C-H: [CH2]C(=O)OCC(=O)c1cccc(SC)c1 + [H] | 413.4
C-H: CSc1[c]c(C(=O)COC(C)=O)ccc1 + [H] | 471.8

CS(=O)(=O)C1=CCCC1

C-S: [CH3] + O=[S](=O)C1=CCCC1 | 301.1
C-S: C[S](=O)=O + [C]1=CCCC1 | 358.0
C-H: [CH2]S(=O)(=O)C1=CCCC1 + [H] | 436.1
C-H: CS(=O)(=O)C1=[C]CCC1 + [H] | 486.5
C-H: CS(=O)(=O)C1=C[CH]CC1 + [H] | 348.8
C-H: CS(=O)(=O)C1=CC[CH]C1 + [H] | 406.2
C-H: CS(=O)(=O)C1=CCC[CH]1 + [H] | 362.3

CC(=O)OC1CC1C=CC(F)(F)F

C-C: [CH3] + O=[C]OC1CC1C=CC(F)(F)F | 399.7
C-O: CC([O])=O + FC(F)(F)C=CC1[CH]C1 | 402.1
C-C: CC(=O)OC1[CH]C1 + [CH]=CC(F)(F)F | 475.1
C-C: [CH]=CC1CC1OC(C)=O + F[C](F)F | 466.1
C-F: CC(=O)OC1CC1C=C[C](F)F + [F] | 485.3
C-H: [CH2]C(=O)OC1CC1C=CC(F)(F)F + [H] | 414.6
C-H: CC(=O)O[C]1CC1C=CC(F)(F)F + [H] | 445.2
C-H: CC(=O)OC1[CH]C1C=CC(F)(F)F + [H] | 455.5
C-H: CC(=O)OC1C[C]1C=CC(F)(F)F + [H] | 402.0
C-H: CC(=O)OC1CC1[C]=CC(F)(F)F + [H] | 456.2
C-H: CC(=O)OC1CC1C=[C]C(F)(F)F + [H] | 476.8

CN(N)c1ccccc1

C-N: [CH3] + N[N]c1ccccc1 | 244.3
N-N: C[N]c1ccccc1 + [NH2] | 222.4
C-N: C[N]N + [c]1ccccc1 | 334.1
C-H: [CH2]N(N)c1ccccc1 + [H] | 382.3
N-H: CN([NH])c1ccccc1 + [H] | 328.6
C-H: CN(N)c1[c]cccc1 + [H] | 466.2
C-H: CN(N)c1c[c]ccc1 + [H] | 469.6
C-H: CN(N)c1cc[c]cc1 + [H] | 475.9

CC(=O)OC1=CC(Cc2ccccc2)C1

C-C: [CH3] + O=[C]OC1=CC(Cc2ccccc2)C1 | 394.3
C-O: C[C]=O + [O]C1=CC(Cc2ccccc2)C1 | 289.4
C-O: CC([O])=O + [C]1=CC(Cc2ccccc2)C1 | 431.8
C-C: CC(=O)OC1=C[CH]C1 + [CH2]c1ccccc1 | 298.3
C-C: [CH2]C1C=C(OC(C)=O)C1 + [c]1ccccc1 | 430.3
C-H: [CH2]C(=O)OC1=CC(Cc2ccccc2)C1 + [H] | 410.1
C-H: CC(=O)OC1=[C]C(Cc2ccccc2)C1 + [H] | 481.3
C-H: CC(=O)OC1=C[C](Cc2ccccc2)C1 + [H] | 384.9
C-H: CC(=O)OC1=CC([CH]c2ccccc2)C1 + [H] | 375.9
C-H: CC(=O)OC1=CC(Cc2[c]cccc2)C1 + [H] | 470.1
C-H: CC(=O)OC1=CC(Cc2c[c]ccc2)C1 + [H] | 470.4
C-H: CC(=O)OC1=CC(Cc2cc[c]cc2)C1 + [H] | 472.3
C-H: CC(=O)OC1=CC(Cc2ccccc2)[CH]1 + [H] | 386.3